## Reaction enthalpies from bond strengths, computed (isolated molecules, 298.15 K, bond dissociation enthalpies in kcal/mol, machine-learned potential, ±0.5 kcal/mol)

CC(C)(N)CBr + ammonia, N -> hydrazine, NN + CC(C)CBr: ΔH 31.3 kcal/mol
  broken: N-C in CC(C)(N)CBr 82.0, N-H in ammonia, N 107.2
  formed: N-N in hydrazine, NN 65.4, C-H in CC(C)CBr 92.5

NCc1csc(C=O)n1 + hydrogen chloride, Cl -> NCCl + O=Cc1nccs1: ΔH 5.7 kcal/mol
  broken: C-C in NCc1csc(C=O)n1 99.4, Cl-H in hydrogen chloride, Cl 103.0
  formed: C-Cl in NCCl 81.9, C-H in O=Cc1nccs1 114.8

CC(=O)OC=CCF + water, O -> methanol, CO + O=COC=CCF: ΔH 22.7 kcal/mol
  broken: C-C in CC(=O)OC=CCF 95.4, O-H in water, O 118.6
  formed: C-O in methanol, CO 91.8, C-H in O=COC=CCF 99.5

CCCC(O)CN + chloromethane, CCl -> methane, C + CCCC(O)(Cl)CN: ΔH -13.3 kcal/mol
  broken: H-C in CCCC(O)CN 93.3, C-Cl in chloromethane, CCl 83.6
  formed: H-C in methane, C 104.7, C-Cl in CCCC(O)(Cl)CN 85.5

C[Si](C)(C)CN=C=S + chloromethane, CCl -> C[Si](C)(C)C + S=C=NCCl: ΔH 0.6 kcal/mol
  broken: Si-C in C[Si](C)(C)CN=C=S 82.0, C-Cl in chloromethane, CCl 83.6
  formed: Si-C in C[Si](C)(C)C 93.0, C-Cl in S=C=NCCl 72.0